Geometry (computed, gas phase, Å, at the energy minimum):

51
C16H27N3O5
H 4.022 -3.371 4.862
C -1.169 2.146 -4.437
O 0.372 2.164 1.300
N 1.918 -2.026 2.705
H -1.379 -1.374 -0.183
H 1.620 0.467 0.310
H -1.916 1.339 -1.765
C -0.323 -2.446 3.592
H -3.211 -0.994 1.361
O 0.327 2.755 -1.916
H 1.001 -0.970 -0.482
C -0.649 1.870 0.489
H 0.439 -0.830 1.591
H 1.468 3.013 -4.269
O -1.635 2.574 0.423
H 2.214 1.417 -4.321
C -1.294 -0.529 0.517
C 1.323 1.982 -4.588
C -1.004 0.755 -1.701
C -0.810 -2.285 2.156
H 1.635 -0.165 -2.538
H -0.024 0.352 -4.232
H -2.604 0.600 1.782
C 0.069 1.404 -3.941
C -2.702 -0.116 0.964
H -0.523 3.199 -1.978
H -1.227 2.099 -5.524
C 1.383 0.657 -1.868
O -0.739 -1.368 4.370
N -0.561 -0.916 1.724
H 2.242 1.323 -1.816
C 3.172 -3.020 4.306
C 1.841 -3.205 4.607
H 1.353 -3.700 5.428
H -0.733 -3.352 4.038
C -0.504 0.556 -0.260
H -0.334 -3.033 1.513
H -1.203 -0.222 -2.147
H 1.230 1.969 -5.674
C 0.174 1.417 -2.413
H -1.122 3.202 -4.164
N 1.126 -2.609 3.627
H 0.140 2.993 1.738
H -0.749 -0.616 3.756
O -3.521 0.395 -0.066
H -3.276 1.322 -0.153
H -2.090 1.725 -4.036
H -1.883 -2.468 2.160
H 3.991 -1.924 2.529
C 3.158 -2.279 3.112
C 0.965 0.121 -0.484

Structure: CC(C)[C@]1(O)CC[C@](C(=O)O)([C@H](CO)NC[C@H](O)n2cccn2)C1

51
C16H27N3O5
O -0.887 -1.663 -3.160
H -0.486 0.654 0.405
N -3.441 -1.884 2.466
H -4.692 -0.284 3.058
C -1.528 -0.769 1.430
C -2.896 -1.411 1.213
C 2.773 2.719 -1.223
H 1.641 0.767 -2.600
O 2.454 -1.359 -2.861
C -0.512 -1.010 -0.805
N -3.017 -3.066 2.947
H -1.505 0.077 -2.368
C -4.401 -2.049 4.423
H 0.597 2.804 0.084
C -1.402 -0.958 -2.047
H 1.856 -3.453 -2.322
H 1.222 3.326 -2.636
H -0.831 -1.532 1.790
H 2.494 4.517 -2.384
H 2.315 -1.638 0.330
H 4.425 2.678 0.195
H 3.609 0.217 -0.644
C -3.603 -3.170 4.137
C 3.691 3.378 -0.199
C 2.799 0.485 0.037
C 1.825 -0.675 0.196
H 1.271 4.296 -1.155
C 1.882 3.764 -1.889
O 1.297 -2.912 -1.750
H 1.191 -0.506 1.065
H 0.161 1.292 -1.802
H 3.113 3.769 0.639
H -3.216 0.123 0.170
H 4.231 4.207 -0.654
O 1.091 2.057 0.435
H -0.517 -2.030 -0.410
H -2.400 -1.314 -1.775
C 1.623 -1.626 -2.035
H -0.829 -2.592 -2.927
C 1.121 0.803 -1.644
C -4.265 -1.235 3.318
H 3.390 2.258 -2.000
O -3.784 -0.475 0.680
H -3.434 -4.049 4.734
H -1.641 -0.007 2.203
N -1.109 -0.118 0.197
H 3.227 0.811 0.983
C 1.958 1.576 -0.612
H -2.809 -2.294 0.574
H -5.003 -1.865 5.294
C 0.954 -0.636 -1.099

Structure: CC(C)[C@]1(O)CC[C@@](C(=O)O)([C@H](CO)NC[C@H](O)n2cccn2)C1

24
C6H13N3O2
H 0.061 1.689 1.384
H -2.269 0.843 -1.229
H -0.565 -2.013 1.864
H 1.212 2.300 -0.710
N 1.225 0.447 0.214
H 2.457 -2.133 1.242
H -0.553 -1.536 -0.386
C -1.361 -1.113 0.222
H 0.215 0.036 1.993
N -1.182 0.324 0.469
O 1.818 -1.418 1.334
C 2.015 -0.650 0.225
H -1.415 2.167 -0.447
C 1.157 1.248 -1.001
N -1.463 -1.914 1.412
C -0.157 0.973 -1.724
C -1.330 1.120 -0.750
H -2.107 -1.493 2.068
H -0.131 -0.035 -2.140
O 2.833 -0.948 -0.618
H -2.282 -1.206 -0.353
C 0.079 0.635 1.102
H 2.020 1.010 -1.615
H -0.276 1.668 -2.557

Structure: NCN1CCCN(C(=O)O)C1

32
C13H11BrN4O2S
C -1.431 1.137 -0.504
H 2.561 2.189 -4.019
C 1.604 -2.687 1.796
C 2.519 0.649 1.099
H -4.046 -0.707 2.029
Br -3.153 1.381 -1.244
C 0.029 0.619 1.312
H 1.004 -3.462 2.204
N -4.173 -2.418 0.197
O -2.585 1.066 2.756
H 2.475 0.747 2.183
N -3.238 -0.621 1.431
C 0.955 1.261 -0.808
C 3.089 -0.737 0.747
S 2.388 1.567 -1.779
H 3.130 -0.851 -0.337
C -3.106 -1.583 0.468
H 1.108 1.203 -3.790
O -2.498 -2.904 -1.037
H 0.163 0.318 2.342
H 3.207 1.411 0.730
C -2.394 0.437 1.742
C -0.337 1.411 -1.312
C -1.268 0.728 0.811
H 4.113 -0.809 1.117
H 1.113 2.926 -3.314
C 2.292 -1.820 1.317
N -2.064 -1.862 -0.259
N -3.796 -3.207 -0.705
C 1.147 0.862 0.528
C 1.702 2.014 -3.376
H -0.511 1.739 -2.324

Structure: C#CCCc1cc(C(=O)Nc2nnon2)c(Br)cc1SC

18
C4H8BBrO4
C -0.151 -2.054 -1.456
B -0.089 2.262 1.297
H 0.184 3.901 2.279
H 0.263 0.189 1.905
H 1.443 -0.616 -1.410
O 0.613 3.052 2.155
H -0.783 -1.581 -2.200
O -1.230 2.719 0.732
Br 1.000 -3.264 -2.524
C 0.483 0.807 1.025
O -0.867 -2.762 -0.513
H 1.275 -1.570 0.056
C 0.716 -1.062 -0.729
H -1.595 2.041 0.145
H 1.572 0.806 0.958
H -1.535 -3.292 -0.955
O -1.191 0.354 -0.621
C -0.108 0.069 -0.143

Structure: O=C(CB(O)O)C[C@H](O)Br

24
C7H14N2O
H -2.168 -0.198 0.255
H 0.256 -1.876 -0.521
H 1.652 0.138 -0.754
C -0.351 -1.325 0.220
H -2.112 -1.432 -1.008
H 1.603 1.353 0.531
H 2.785 0.525 2.180
H -0.448 -0.135 -2.251
C -0.117 1.375 -0.752
H 1.528 0.341 3.204
H -0.710 -2.051 0.951
H -2.871 0.344 -2.677
N 2.198 -0.158 2.635
H 1.046 -1.818 2.216
N 0.451 -0.332 0.920
O -2.387 2.230 -2.190
H 2.267 -1.419 1.004
C -2.178 1.042 -2.168
C 0.993 0.639 -0.021
C -1.525 -0.672 -0.489
H -0.710 1.945 -0.036
C 1.512 -0.991 1.680
C -1.019 0.387 -1.470
H 0.306 2.087 -1.460

Structure: NCN1CCC(C=O)CC1